**Bond dissociation enthalpies (calculated, gas phase, 298.15 K, machine-learned potential, ±0.5 kcal/mol)**

**C=CN1CCN(N)CC1**

{"bond": "C-H", "radicals_formed": "[CH]=CN1CCN(N)CC1 + hydrogen atom ([H])", "bond_dissociation_enthalpy_kcal_per_mol": 112.4}
{"bond": "C-H", "radicals_formed": "C=[C]N1CCN(N)CC1 + hydrogen atom ([H])", "bond_dissociation_enthalpy_kcal_per_mol": 107.3}
{"bond": "C-N", "radicals_formed": "vinyl radical ([CH]=C) + NN1CC[N]CC1", "bond_dissociation_enthalpy_kcal_per_mol": 97.3}
{"bond": "C-H", "radicals_formed": "C=CN1C[CH]N(N)CC1 + hydrogen atom ([H])", "bond_dissociation_enthalpy_kcal_per_mol": 94.1}
{"bond": "C-H", "radicals_formed": "C=CN1[CH]CN(N)CC1 + hydrogen atom ([H])", "bond_dissociation_enthalpy_kcal_per_mol": 92.0}
{"bond": "N-H", "radicals_formed": "C=CN1CCN([NH])CC1 + hydrogen atom ([H])", "bond_dissociation_enthalpy_kcal_per_mol": 82.1}
{"bond": "N-N", "radicals_formed": "C=CN1CC[N]CC1 + amino radical ([NH2])", "bond_dissociation_enthalpy_kcal_per_mol": 64.7}

**CS(=O)(=O)CC(O)O**

{"bond": "O-H", "radicals_formed": "CS(=O)(=O)CC([O])O + hydrogen atom ([H])", "bond_dissociation_enthalpy_kcal_per_mol": 109.2}
{"bond": "C-H", "radicals_formed": "[CH2]S(=O)(=O)CC(O)O + hydrogen atom ([H])", "bond_dissociation_enthalpy_kcal_per_mol": 104.6}
{"bond": "C-H", "radicals_formed": "CS(=O)(=O)[CH]C(O)O + hydrogen atom ([H])", "bond_dissociation_enthalpy_kcal_per_mol": 103.5}
{"bond": "C-O", "radicals_formed": "CS(=O)(=O)C[CH]O + hydroxyl radical ([OH])", "bond_dissociation_enthalpy_kcal_per_mol": 97.6}
{"bond": "C-C", "radicals_formed": "[CH2]S(C)(=O)=O + O[CH]O", "bond_dissociation_enthalpy_kcal_per_mol": 96.3}
{"bond": "C-H", "radicals_formed": "CS(=O)(=O)C[C](O)O + hydrogen atom ([H])", "bond_dissociation_enthalpy_kcal_per_mol": 94.4}
{"bond": "C-S", "radicals_formed": "C[S](=O)=O + [CH2]C(O)O", "bond_dissociation_enthalpy_kcal_per_mol": 75.2}
{"bond": "C-S", "radicals_formed": "methyl radical ([CH3]) + O=[S](=O)CC(O)O", "bond_dissociation_enthalpy_kcal_per_mol": 73.3}

**CS(=O)(=O)C=CC1CC1**

{"bond": "C-C", "radicals_formed": "[CH]=CS(C)(=O)=O + [CH]1CC1", "bond_dissociation_enthalpy_kcal_per_mol": 113.3}
{"bond": "C-H", "radicals_formed": "CS(=O)(=O)[C]=CC1CC1 + hydrogen atom ([H])", "bond_dissociation_enthalpy_kcal_per_mol": 112.3}
{"bond": "C-H", "radicals_formed": "CS(=O)(=O)C=CC1[CH]C1 + hydrogen atom ([H])", "bond_dissociation_enthalpy_kcal_per_mol": 109.0}
{"bond": "C-H", "radicals_formed": "CS(=O)(=O)C=[C]C1CC1 + hydrogen atom ([H])", "bond_dissociation_enthalpy_kcal_per_mol": 107.7}
{"bond": "C-H", "radicals_formed": "[CH2]S(=O)(=O)C=CC1CC1 + hydrogen atom ([H])", "bond_dissociation_enthalpy_kcal_per_mol": 104.0}
{"bond": "C-H", "radicals_formed": "CS(=O)(=O)C=C[C]1CC1 + hydrogen atom ([H])", "bond_dissociation_enthalpy_kcal_per_mol": 96.6}
{"bond": "C-S", "radicals_formed": "C[S](=O)=O + [CH]=CC1CC1", "bond_dissociation_enthalpy_kcal_per_mol": 83.2}
{"bond": "C-S", "radicals_formed": "methyl radical ([CH3]) + O=[S](=O)C=CC1CC1", "bond_dissociation_enthalpy_kcal_per_mol": 71.7}